Reaction thermochemistry, computed (isolated molecules, 298.15 K, from a machine-learned potential, ±2 kJ/mol):

reaction,type,reaction enthalpy (kJ/mol)
N=C(N)CC(N)=O + ClCl (chlorine) -> N=C(N)C(Cl)C(N)=O + Cl (hydrogen chloride),chlorination of a saturated carbon,-112.2
N=C(N)CC(N)=O + C (methane) -> CCC(=N)N + NC=O (formamide),exchange of groups with methane,43.8
N#CCCC(=O)NO + ClCl (chlorine) -> N#CCC(Cl)C(=O)NO + Cl (hydrogen chloride),chlorination of a saturated carbon,-110.4
N#CCCC(=O)NO + O (water) -> N#CCCC(=O)O + NO (hydroxylamine),hydrolysis of the C(=O)-N bond,9.3
[N-]=[N+]=NCC=CCC(N)=O + [H][H] (hydrogen) -> [N-]=[N+]=NCCCCC(N)=O,hydrogenation of the C=C bond,-127.8
[N-]=[N+]=NCC=CCC(N)=O + Cl (hydrogen chloride) -> [N-]=[N+]=NCCC(Cl)CC(N)=O,addition of hydrogen chloride to the C=C bond,-67.8